## Molecules in contact, computed (gas phase, best geometry found, against the relaxed molecules far apart, from a machine-learned potential, ±0.4 kJ/mol)

pair: binding energy (kJ/mol), closest contact
- CSC (dimethyl sulfide) with CC#N (acetonitrile): 19.5, H···N 2.69 Å